Computed reaction energies (gas phase, 298.15 K, ±0.04 eV)

reaction	type	reaction enthalpy (eV)	Gibbs energy of reaction (eV)
NC(C(=O)NCOc1ccccc1)c1cccs1 + C (methane) ⇌ CC(=O)NCOc1ccccc1 + NCc1cccs1 (2-aminomethylthiophene)	exchange of groups with methane	0.292	0.086
NC(C(=O)NCOc1ccccc1)c1cccs1 + O[N+](=O)[O-] (nitric acid) ⇌ NC(C(=O)NCOc1ccccc1)c1sccc1[N+](=O)[O-] + O (water)	nitration of the aromatic ring with nitric acid	-1.283	-1.187
NC(C(=O)NCS)c1ccccc1 + ClCl (chlorine) ⇌ NC(C(=O)NCS)c1ccccc1Cl + Cl (hydrogen chloride)	chlorination of the aromatic ring	-1.266	-1.232
NC(C(=O)NCS)c1ccccc1 + ClCl (chlorine) ⇌ NC(C(=O)NC(S)Cl)c1ccccc1 + Cl (hydrogen chloride)	chlorination of a saturated carbon	-1.171	-1.148
NC(C(=O)NC[N+](=O)[O-])C(F)(F)F + 3 [H][H] (hydrogen) ⇌ NCNC(=O)C(N)C(F)(F)F + 2 O (water)	reduction of the nitro group with hydrogen	-4.626	-4.490
NC(C(=O)NC[N+](=O)[O-])C(F)(F)F + C (methane) ⇌ CC(N)C(=O)NC[N+](=O)[O-] + FC(F)F (fluoroform)	exchange of groups with methane	0.129	0.029
NC(C(=O)NC[N+](=O)[O-])[N+](=O)[O-] + C (methane) ⇌ CC(N)[N+](=O)[O-] + O=CNC[N+](=O)[O-]	exchange of groups with methane	0.127	0.001
NC(C(=O)NC[N+](=O)[O-])[N+](=O)[O-] + C (methane) ⇌ CC(=O)NC[N+](=O)[O-] + NC[N+](=O)[O-]	exchange of groups with methane	0.076	-0.086
NC(C(=O)NC[N+](=O)[O-])c1ccccc1 + C (methane) ⇌ Cc1ccccc1 (toluene) + NCC(=O)NC[N+](=O)[O-]	exchange of groups with methane	0.193	0.031
NC(C(=O)NC[N+](=O)[O-])c1ccccc1 + 3 [H][H] (hydrogen) ⇌ NCNC(=O)C(N)c1ccccc1 + 2 O (water)	reduction of the nitro group with hydrogen	-4.574	-4.438
NC(C(=O)NCc1ccccc1)C(F)(F)F + ClCl (chlorine) ⇌ NC(C(=O)NCc1ccc(Cl)cc1)C(F)(F)F + Cl (hydrogen chloride)	chlorination of the aromatic ring	-1.272	-1.241
NC(C(=O)NCc1ccccc1)C(F)(F)F + C (methane) ⇌ CC(F)(F)F + NCC(=O)NCc1ccccc1	exchange of groups with methane	-0.042	-0.148
NC(C(=O)NCc1ccccc1)C(F)F + ClCl (chlorine) ⇌ NC(C(=O)NCc1cccc(Cl)c1)C(F)F + Cl (hydrogen chloride)	chlorination of the aromatic ring	-1.272	-1.240
NC(C(=O)NCc1ccccc1)C(F)F + O[N+](=O)[O-] (nitric acid) ⇌ NC(C(=O)NCc1cccc([N+](=O)[O-])c1)C(F)F + O (water)	nitration of the aromatic ring with nitric acid	-1.329	-1.251
NC(C(=O)NCc1ccccc1)C1CC1 + O[N+](=O)[O-] (nitric acid) ⇌ NC(C(=O)NCc1ccc([N+](=O)[O-])cc1)C1CC1 + O (water)	nitration of the aromatic ring with nitric acid	-1.381	-1.301
NC(C(=O)NCc1ccccc1)C1CC1 + ClCl (chlorine) ⇌ NC(C(=O)NC(Cl)c1ccccc1)C1CC1 + Cl (hydrogen chloride)	chlorination of a saturated carbon	-1.368	-1.353